Acidities, computed (isolated molecules, 298.15 K, ±0.02 eV):

**OC1CCCC(Cl)C1**

ion formed	atom	deprotonation enthalpy (eV)
[O-]C1CCCC(Cl)C1	O	15.870

**OC1CCCC(F)C1**

ion formed	atom	deprotonation enthalpy (eV)
[O-]C1CCCC(F)C1	O	15.976

**OC1CCCC(O)C1**

ion formed	atom	deprotonation enthalpy (eV)
[O-]C1CCCC(O)C1	O	16.108

**OC1CCCC(S)C1**

ion formed	atom	deprotonation enthalpy (eV)
OC1CCCC([S-])C1	S	14.878
[O-]C1CCCC(S)C1	O	15.962

**OCC1CCCC(F)C1**

ion formed	atom	deprotonation enthalpy (eV)
[O-]CC1CCCC(F)C1	O	16.003

**OCC1CCCC(O)C1**

ion formed	atom	deprotonation enthalpy (eV)
[O-]CC1CCCC(O)C1	O	15.577
[O-]C1CCCC(CO)C1	O	16.054

**OCC1CCCC(S)C1**

ion formed	atom	deprotonation enthalpy (eV)
OCC1CCCC([S-])C1	S	14.942
[O-]CC1CCCC(S)C1	O	16.084

**OOC1CCCCC1**

ion formed	atom	deprotonation enthalpy (eV)
[O-]OC1CCCCC1	O	16.007